# Computed geometry (gas phase, Å, at the energy minimum)

40
C14H18N4O3S
C -1.781 -2.078 0.797
N 1.906 3.436 -0.073
H -0.518 -0.427 -1.923
H 4.273 3.725 -2.283
H 3.346 1.205 -1.968
H 0.040 -0.202 2.517
H 2.305 -0.397 -0.616
H -1.958 -3.604 3.331
O -3.616 -0.153 0.100
H -3.862 2.189 1.278
C 2.037 2.132 -0.468
H -2.125 -1.114 -1.668
O -2.335 -3.401 2.471
H -0.697 -2.660 -2.992
C 1.429 -0.052 -0.067
H -1.113 -3.397 -1.449
O 1.597 -1.467 2.694
C -1.067 -1.227 -1.424
C -0.933 -1.033 0.096
C 3.025 2.081 -1.433
H -3.316 2.560 -0.352
N -1.422 0.299 0.456
N 1.192 1.193 0.109
C -2.730 0.648 0.357
N -1.443 -2.457 1.961
C -0.566 -2.576 -1.914
H -0.718 1.027 0.478
C 2.800 4.217 -0.746
H -2.671 -2.459 0.309
C 0.722 -0.934 2.063
C 1.165 -2.495 0.170
C 0.560 -1.138 0.543
H -2.168 2.650 0.998
H 2.197 -2.529 0.514
S 1.199 -2.794 -1.607
C 3.504 3.403 -1.603
H 2.863 5.275 -0.567
C -3.021 2.109 0.594
H 0.628 -3.295 0.673
H 1.273 3.738 0.645
SMILES: CC(=O)N[C@@]1(/C=N/O)CCSC[C@@]1(C=O)/C=N/c1ccc[nH]1

40
C14H18N4O3S
O -2.788 0.683 1.416
N 0.791 -0.695 2.854
H -0.220 0.995 -0.365
H 2.537 1.685 -1.025
S 0.358 -3.921 0.203
H -1.264 -0.553 2.811
C 0.819 -1.242 -1.432
H -3.155 2.525 -0.487
C 0.946 -1.157 0.102
H 1.672 0.805 0.930
O 3.197 -0.366 0.347
C -1.134 -3.253 0.966
C 1.465 -2.543 0.556
H -1.927 -3.962 0.735
H 2.392 -2.747 0.023
H -2.428 -1.540 0.859
C -1.987 1.143 0.618
O 0.642 -0.528 4.233
N 0.768 -0.381 -2.369
C 1.688 1.915 -1.642
H 1.744 4.143 -1.798
H 0.740 -2.272 -1.769
H -1.013 -3.234 2.050
C -1.487 -1.877 0.426
H -0.339 3.776 -3.493
C -2.176 2.500 -0.013
H -2.174 3.246 0.779
C -0.426 -0.812 0.756
H 1.691 -2.513 1.617
N -0.860 0.486 0.227
C 0.853 1.001 -2.267
N -0.000 1.713 -3.071
H -1.407 2.747 -0.743
C -0.334 -0.688 2.266
C 1.294 3.209 -2.082
C 2.022 -0.146 0.506
H -1.611 -1.919 -0.657
C 0.246 3.053 -2.955
H 1.549 -0.555 4.549
H -0.685 1.276 -3.660
SMILES: CC(=O)N[C@@]1(/C=N/O)CCSC[C@@]1(C=O)/C=N\c1ccc[nH]1

40
C14H18N4O3S
H 1.259 -0.490 -1.496
C 0.729 0.448 -1.638
H 3.778 -1.468 5.138
C -2.157 -2.633 -2.654
H 3.032 -3.698 3.794
O -0.530 -1.076 -3.456
C -0.130 2.225 0.686
H 1.280 -2.897 1.903
C 3.098 -1.575 4.313
H 2.957 1.927 -2.894
C -0.645 0.818 0.390
C -1.554 1.580 -1.890
H -2.060 1.281 2.024
C 2.700 -2.691 3.610
H -1.457 1.364 -2.955
H -0.026 2.351 1.762
C -1.229 3.045 -1.639
H 0.137 -1.243 0.699
N -1.302 -0.784 -1.339
O 2.643 1.128 -2.465
H -2.625 -2.903 -1.710
C 0.208 -0.225 1.085
C -2.007 0.702 1.087
N 2.452 -0.500 3.781
C -0.698 0.537 -1.148
H -2.104 -0.958 -0.751
H 0.848 2.381 0.237
C 1.784 -2.271 2.619
O -2.929 0.002 0.741
N 1.314 1.450 -2.154
H -2.930 -2.415 -3.388
H -0.248 3.304 -2.026
S -1.298 3.473 0.115
C -1.255 -1.429 -2.543
H -1.573 -3.471 -3.027
H 2.535 0.457 4.071
N 0.917 0.084 2.099
H -1.974 3.672 -2.126
C 1.649 -0.899 2.747
H -2.590 1.397 -1.601
SMILES: CC(=O)N[C@@]1(/C=N/O)CCSC[C@]1(C=O)/C=N/c1ccc[nH]1

40
C14H18N4O3S
N -0.435 1.433 0.627
O -0.007 1.160 -1.585
O 1.513 3.356 0.492
C 0.407 -1.257 -0.311
C 1.702 -1.576 1.708
H -1.139 1.409 3.257
H -2.578 2.004 -1.546
C 1.999 1.169 0.386
H 0.027 1.249 4.556
H -0.913 2.045 1.264
C -1.274 -3.362 -2.642
H 1.094 2.323 2.587
H -2.297 2.990 -0.099
C -0.567 -1.938 -4.237
H 1.189 -0.938 -0.998
C -0.712 -1.186 1.911
H 1.435 -2.624 1.934
C -0.212 0.911 3.549
H 1.857 0.792 2.997
H -0.880 -2.255 1.804
H -1.482 3.378 -1.628
H -1.504 -3.825 -4.817
H 2.695 0.401 0.084
N -0.568 -1.993 -0.678
N -0.258 -1.411 -3.014
N 2.402 2.341 0.087
H -1.592 -0.683 1.516
H 1.981 4.143 0.203
S -0.521 -0.861 3.675
H -0.354 -1.398 -5.142
O 2.823 -1.169 1.877
C -0.700 -2.268 -2.033
C -0.670 1.665 -0.690
H -1.687 -4.211 -2.126
C -1.835 2.572 -0.990
C 0.944 1.244 2.616
C 0.532 -0.784 1.121
C 0.754 0.766 1.160
H 0.001 -0.452 -2.831
C -1.170 -3.159 -4.042
SMILES: CC(=O)N[C@@]1(/C=N\O)CCSC[C@@]1(C=O)/C=N/c1ccc[nH]1

20
C5H11ClO3
C 0.537 -1.101 2.163
C 0.914 -0.437 0.852
H -0.878 -1.003 -0.175
H 1.552 -1.118 0.286
H -1.730 -0.032 -2.348
O 0.866 -0.544 -2.000
O -1.110 0.904 0.604
H 0.288 0.414 3.375
H 1.488 0.474 1.042
O -0.275 -0.264 2.996
H 0.722 1.362 -1.195
H 1.036 -0.244 -2.898
H -1.685 1.612 -1.656
H 1.429 -1.415 2.707
H -0.067 -1.987 1.974
C -1.112 0.841 -2.157
C -0.296 -0.088 0.001
H -1.175 0.676 1.539
Cl -0.618 1.484 -3.754
C 0.115 0.464 -1.355
SMILES: OCC[C@@H](O)[C@@H](O)CCl

13
C3H6FN3
H 2.191 -0.132 -0.725
C 0.094 -0.129 -0.258
H -0.598 0.057 1.768
N -0.012 1.323 -0.506
H -0.723 -1.593 1.094
C 1.538 -0.426 0.093
N -1.840 2.088 -1.796
H 1.831 0.134 0.980
N -0.995 1.657 -1.176
F -2.137 -0.284 0.521
H -0.202 -0.677 -1.156
C -0.820 -0.529 0.877
H 1.674 -1.489 0.285
SMILES: C[C@@H](CF)N=[N+]=[N-]